**Computed conformers of c1nnc(CC[C@@]23CCCCS[C@@H]2CCS3)o1 (gas phase, atoms numbered as in the SMILES, hydrogens last, machine-learned potential, ±0.1 kcal/mol)**

{"conformer": "1", "shape": "N3-C4-C5-C6 -110°; C4-C5-C6-C7 61°; C5-C6-C7-C8 48°", "energy_above_the_lowest_kcal_per_mol": 0.00}
{"conformer": "2", "shape": "N3-C4-C5-C6 -37°; C4-C5-C6-C7 -85°; C5-C6-C7-C8 60°", "energy_above_the_lowest_kcal_per_mol": 0.22}
{"conformer": "3", "shape": "N3-C4-C5-C6 -116°; C4-C5-C6-C7 179°; C5-C6-C7-C8 168°", "energy_above_the_lowest_kcal_per_mol": 0.83}
{"conformer": "4", "shape": "N3-C4-C5-C6 -107°; C4-C5-C6-C7 176°; C5-C6-C7-C8 56°", "energy_above_the_lowest_kcal_per_mol": 0.86}
{"conformer": "5", "shape": "N3-C4-C5-C6 122°; C4-C5-C6-C7 -67°; C5-C6-C7-C8 -179°", "energy_above_the_lowest_kcal_per_mol": 0.89}